Oxidation of the sulfur atom with hydrogen peroxide with OO by substituent, computed (isolated molecules, 298.15 K, ±3 kJ/mol)

substituent      molecule                    product                             reaction enthalpy (kJ/mol)
acetyl           CC(=O)CSC(=O)Cc1ccc(C)cc1   CC(=O)CS(=O)C(=O)Cc1ccc(C)cc1 + O   -179
ethynyl          C#CCSC(=O)Cc1ccc(C)cc1      C#CCS(=O)C(=O)Cc1ccc(C)cc1 + O      -178
H                CSC(=O)Cc1ccc(C)cc1         Cc1ccc(CC(=O)S(C)=O)cc1 + O         -177
bromo            Cc1ccc(CC(=O)SCBr)cc1       Cc1ccc(CC(=O)S(=O)CBr)cc1 + O       -176
aminomethyl      Cc1ccc(CC(=O)SCCN)cc1       Cc1ccc(CC(=O)S(=O)CCN)cc1 + O       -175
methoxycarbonyl  COC(=O)CSC(=O)Cc1ccc(C)cc1  COC(=O)CS(=O)C(=O)Cc1ccc(C)cc1 + O  -171